**Computed geometry (gas phase, Å, at the energy minimum)**

16
C3H5F3O4S
F -1.5361 -2.8150 -0.3896
F -1.3056 -2.2854 1.6865
H 1.4741 -1.0377 -1.1001
S 0.9219 1.5497 -0.5527
H -0.1272 -1.5051 -1.7879
C -1.2017 -1.8369 0.4517
H -0.8346 1.9437 0.9364
F -2.0856 -0.8547 0.2811
O 0.6327 2.7086 -1.3120
O 0.0716 -1.4245 0.2702
H 0.7425 2.5451 1.5248
C 0.2214 1.7190 1.0483
C 0.3978 -0.9440 -1.0222
O 0.0040 0.3989 -1.1953
O 2.2475 1.0428 -0.4355
H 0.3771 0.7954 1.5962

Structure: CS(=O)(=O)OCOC(F)(F)F